# Effects of one substituent, computed (isolated molecules, 298.15 K, ±2 kJ/mol)

## Bond dissociation enthalpy

substituent	molecule	product	bond dissociation enthalpy (kJ/mol)
vinyl	C=CCNC(=O)OCN	C=C[CH]NC(=O)OCN + [H]	330.8
formyl	NCOC(=O)NCC=O	NCOC(=O)N[CH]C=O + [H]	330.8
phenyl	NCOC(=O)NCc1ccccc1	NCOC(=O)N[CH]c1ccccc1 + [H]	336.9
acetyl	CC(=O)CNC(=O)OCN	CC(=O)[CH]NC(=O)OCN + [H]	340.6
ethynyl	C#CCNC(=O)OCN	C#C[CH]NC(=O)OCN + [H]	343.0
carboxy	NCOC(=O)NCC(=O)O	NCOC(=O)N[CH]C(=O)O + [H]	345.7
methoxycarbonyl	COC(=O)CNC(=O)OCN	COC(=O)[CH]NC(=O)OCN + [H]	351.0
cyano	N#CCNC(=O)OCN	N#C[CH]NC(=O)OCN + [H]	352.2
carbamoyl	NCOC(=O)NCC(N)=O	NCOC(=O)N[CH]C(N)=O + [H]	354.6
nitro	NCOC(=O)NC[N+](=O)[O-]	NCOC(=O)N[CH][N+](=O)[O-] + [H]	370.0
methylthio	CSCNC(=O)OCN	CS[CH]NC(=O)OCN + [H]	385.5
mercapto	NCOC(=O)NCS	NCOC(=O)N[CH]S + [H]	386.7
aminomethyl	NCCNC(=O)OCN	NC[CH]NC(=O)OCN + [H]	387.1
H	CNC(=O)OCN	[CH2]NC(=O)OCN + [H]	387.9
cyclopropyl	NCOC(=O)NCC1CC1	NCOC(=O)N[CH]C1CC1 + [H]	388.8
trifluoromethyl	NCOC(=O)NCC(F)(F)F	NCOC(=O)N[CH]C(F)(F)F + [H]	389.7
methyl	CCNC(=O)OCN	C[CH]NC(=O)OCN + [H]	390.8
ethyl	CCCNC(=O)OCN	CC[CH]NC(=O)OCN + [H]	392.5
benzyl	NCOC(=O)NCCc1ccccc1	NCOC(=O)N[CH]Cc1ccccc1 + [H]	393.2
dimethylamino	CN(C)CNC(=O)OCN	CN(C)[CH]NC(=O)OCN + [H]	393.8
hydroxymethyl	NCOC(=O)NCCO	NCOC(=O)N[CH]CO + [H]	394.1
amino	NCNC(=O)OCN	N[CH]NC(=O)OCN + [H]	394.7
isopropyl	CC(C)CNC(=O)OCN	CC(C)[CH]NC(=O)OCN + [H]	396.6
methoxy	COCNC(=O)OCN	CO[CH]NC(=O)OCN + [H]	396.8
methylsulfonyl	CS(=O)(=O)CNC(=O)OCN	CS(=O)(=O)[CH]NC(=O)OCN + [H]	397.5
tert-butyl	CC(C)(C)CNC(=O)OCN	CC(C)(C)[CH]NC(=O)OCN + [H]	398.4
chloro	NCOC(=O)NCCl	NCOC(=O)N[CH]Cl + [H]	403.5
bromo	NCOC(=O)NCBr	NCOC(=O)N[CH]Br + [H]	404.4
hydroxy	NCOC(=O)NCO	NCOC(=O)N[CH]O + [H]	410.6
acetamido	CC(=O)NCNC(=O)OCN	CC(=O)N[CH]NC(=O)OCN + [H]	412.1
acetoxy	CC(=O)OCNC(=O)OCN	CC(=O)O[CH]NC(=O)OCN + [H]	413.7
fluoro	NCOC(=O)NCF	NCOC(=O)N[CH]F + [H]	422.7

substituent	molecule	product	bond dissociation enthalpy (kJ/mol)
ethynyl	C#CCN(C=O)CO	C#C[CH]N(C=O)CO + [H]	343.2
2-furyl	O=CN(CO)Cc1ccco1	O=CN([CH]c1ccco1)CO + [H]	349.5
H	CN(C=O)CO	[CH2]N(C=O)CO + [H]	393.9
methoxymethyl	COCCN(C=O)CO	COC[CH]N(C=O)CO + [H]	397.1
difluoromethyl	O=CN(CO)CC(F)F	O=CN([CH]C(F)F)CO + [H]	403.8
trifluoromethyl	O=CN(CO)CC(F)(F)F	O=CN([CH]C(F)(F)F)CO + [H]	404.6
methylsulfonyl	CS(=O)(=O)CN(C=O)CO	CS(=O)(=O)[CH]N(C=O)CO + [H]	406.3
trifluoromethoxy	O=CN(CO)COC(F)(F)F	O=CN([CH]OC(F)(F)F)CO + [H]	408.2

## Loss of hydrogen from the alcohol

substituent	molecule	product	reaction enthalpy (kJ/mol)
dimethylphosphino	CP(C)C(CO)Cc1cccs1	CP(C)C(C=O)Cc1cccs1 + [H][H]	63.8
isopropyl	CC(C)C(CO)Cc1cccs1	CC(C)C(C=O)Cc1cccs1 + [H][H]	69.6
H	OCCCc1cccs1	O=CCCc1cccs1 + [H][H]	72.5
4-methylphenyl	Cc1ccc(C(CO)Cc2cccs2)cc1	Cc1ccc(C(C=O)Cc2cccs2)cc1 + [H][H]	73.5
cyclobutyl	OCC(Cc1cccs1)C1CCC1	O=CC(Cc1cccs1)C1CCC1 + [H][H]	75.3
acetyl	CC(=O)C(CO)Cc1cccs1	CC(=O)C(C=O)Cc1cccs1 + [H][H]	85.2